Geometry and vibrations, computed (gas phase, Å, at the energy minimum):

CS(=O)(=O)[C@H]1CN[C@H]2N[C@H](C(=O)O)C[C@@H]21, C8H14N2O4S

Frequencies (harmonic, cm-1): 36, 47, 60, 65, 98, 157, 193, 215, 228, 250, 300, 303, 330, 352, 377, 447, 505, 533, 558, 586, 601, 627, 643, 667, 742, 760, 782, 830, 882, 900, 922, 938, 961, 979, 986, 1001, 1022, 1063, 1077, 1121, 1144, 1159, 1170, 1178, 1185, 1207, 1224, 1252, 1279, 1294, 1306, 1314, 1320, 1347, 1356, 1368, 1376, 1383, 1409, 1431, 1462, 1464, 1466, 1477, 1498, 1506, 1812, 2937, 3033, 3057, 3060, 3064, 3066, 3080, 3127, 3150, 3167, 3172, 3493, 3530, 3771
Zero-point energy: 624 kJ/mol
Entropy at 298.15 K (vibrations below 60 cm^-1 counted as 60): 502.5 J/(mol K)
Rotational constants (GHz): 1.173, 0.300, 0.262

29
C8H14N2O4S
C -3.853 -0.936 0.570
S -2.282 -1.382 -0.106
O -2.388 -1.350 -1.536
O -1.842 -2.582 0.551
C -1.214 -0.055 0.389
C -0.978 0.030 1.947
N 0.481 0.031 2.192
C 0.990 0.479 0.907
N 2.352 0.202 0.521
C 2.336 0.173 -0.958
C 3.071 1.349 -1.549
O 3.516 2.278 -0.926
O 3.165 1.247 -2.886
C 0.835 0.172 -1.412
C 0.195 -0.291 -0.123
H -4.531 -1.743 0.304
H -3.773 -0.853 1.650
H -4.180 -0.003 0.120
H -1.652 0.861 -0.011
H -1.439 -0.804 2.473
H -1.410 0.958 2.320
H 0.795 -0.925 2.321
H 0.740 1.550 0.827
H 2.988 0.925 0.831
H 2.826 -0.731 -1.322
H 3.630 2.036 -3.193
H 0.511 1.182 -1.670
H 0.672 -0.473 -2.269
H 0.441 -1.345 0.037

CS(=O)(=O)[C@H]1CN[C@H]2N[C@@H]2CC[C@@H]1B(O)O, C8H17BN2O4S

Frequencies (harmonic, cm-1): 37, 68, 106, 116, 141, 154, 174, 191, 210, 212, 231, 267, 298, 313, 332, 379, 385, 404, 444, 450, 457, 479, 497, 532, 545, 548, 585, 649, 717, 757, 769, 813, 836, 858, 888, 914, 934, 971, 980, 987, 1008, 1018, 1033, 1037, 1050, 1069, 1087, 1113, 1129, 1148, 1156, 1168, 1208, 1218, 1246, 1259, 1272, 1281, 1299, 1324, 1338, 1354, 1357, 1364, 1371, 1373, 1392, 1416, 1425, 1462, 1474, 1487, 1492, 1504, 1507, 1523, 3012, 3022, 3031, 3044, 3045, 3060, 3072, 3096, 3109, 3111, 3150, 3165, 3178, 3506, 3558, 3842, 3899
Zero-point energy: 721 kJ/mol
Entropy at 298.15 K (vibrations below 60 cm^-1 counted as 60): 521.0 J/(mol K)
Rotational constants (GHz): 0.691, 0.402, 0.294

33
C8H17BN2O4S
C -2.075 2.281 0.998
S -2.087 0.541 1.300
O -3.358 0.019 0.885
O -1.646 0.325 2.654
C -0.832 -0.144 0.211
C -1.254 0.201 -1.248
N -1.080 -0.849 -2.247
C 0.134 -1.572 -2.060
N 1.137 -1.735 -3.120
C 1.346 -0.750 -2.041
C 2.345 -0.961 -0.942
C 1.649 -0.926 0.426
C 0.615 0.217 0.661
B 0.783 0.694 2.187
O 1.136 -0.112 3.229
O 0.824 2.044 2.406
H -2.842 2.690 1.652
H -2.331 2.469 -0.041
H -1.098 2.676 1.261
H -1.016 -1.210 0.390
H -0.690 1.083 -1.556
H -2.310 0.465 -1.262
H -1.881 -1.464 -2.257
H 0.100 -2.438 -1.407
H 0.813 -1.238 -3.944
H 1.183 0.281 -2.331
H 3.119 -0.192 -0.983
H 2.840 -1.924 -1.074
H 2.428 -0.861 1.187
H 1.146 -1.883 0.595
H 0.921 1.087 0.069
H 1.014 -1.046 3.064
H 0.966 2.234 3.337